Reaction energies, calculated (gas phase, 298.15 K, machine-learned potential, ±0.5 kcal/mol)

reaction,type,ΔH (kcal/mol),ΔG (kcal/mol)
O=Cc1cc[nH]c1 + [H][H] = OCc1cc[nH]c1,hydrogenation of the C=O bond,-11.6,-3.5
O=Cc1cc[nH]c1 + C#N = N#CC(O)c1cc[nH]c1,addition of hydrogen cyanide to the carbonyl group,-8.0,2.5